Enthalpies of homolysis, calculated (gas phase, 298.15 K, from a machine-learned potential, ±0.5 kcal/mol)

C1CCCC2CCNCCCC2CC1:

bond: radicals formed; enthalpy of homolysis (kcal/mol)
- C-H: [CH]1CCCC2CCCNCCC2CC1 + [H]; 96.4
- C-H: [CH]1CCCCC2CCCNCCC2C1 + [H]; 95.7
- C-H: [CH]1CNCCC2CCCCCCC2C1 + [H]; 95.1
- C-H: [CH]1CCNCCC2CCCCCCC12 + [H]; 95.0
- C-H: [CH]1CNCCCC2CCCCCCC12 + [H]; 94.9
- C-H: [CH]1CCCC2CCNCCCC2CC1 + [H]; 94.2
- C-H: [CH]1CCCCCC2CCCNCCC12 + [H]; 94.2
- C-H: [CH]1CCCCCC2CCNCCCC12 + [H]; 94.0
- C-H: [CH]1CCCCC2CCNCCCC2C1 + [H]; 93.4
- C-H: [CH]1CCC2CCCCCCC2CCN1 + [H]; 93.2
- N-H: C1CCCC2CC[N]CCCC2CC1 + [H]; 91.6
- C-H: C1CCCC2CCNCCC[C]2CC1 + [H]; 91.5
- C-H: [CH]1CC2CCCCCCC2CCCN1 + [H]; 88.7
- C-H: C1CCCC2CCCNCC[C]2CC1 + [H]; 87.7

C=CCC(C=C)CC(C=C)Oc1ccccc1:

- C-H: C=CCC(C=C)CC(C=C)Oc1cc[c]cc1 + [H]; 113.6
- C-H: C=CCC(C=C)CC(C=C)Oc1[c]cccc1 + [H]; 113.5
- C-H: C=CCC(C=C)CC(C=C)Oc1c[c]ccc1 + [H]; 112.5
- C-H: [CH]=CC(CC(C=C)CC=C)Oc1ccccc1 + [H]; 111.8
- C-H: [CH]=CC(CC=C)CC(C=C)Oc1ccccc1 + [H]; 111.3
- C-H: [CH]=CCC(C=C)CC(C=C)Oc1ccccc1 + [H]; 111.1
- C-H: C=[C]C(CC(C=C)CC=C)Oc1ccccc1 + [H]; 108.9
- C-H: C=[C]C(CC=C)CC(C=C)Oc1ccccc1 + [H]; 107.2
- C-H: C=[C]CC(C=C)CC(C=C)Oc1ccccc1 + [H]; 107.1
- C-O: C=CCC(C=C)CC([O])C=C + [c]1ccccc1; 103.1
- C-H: C=CCC([CH]C(C=C)Oc1ccccc1)C=C + [H]; 100.4
- C-C: [CH]=C + [CH2]C(C=C)CC(C=C)Oc1ccccc1; 100.1
- C-C: C=CC[CH]CC(C=C)Oc1ccccc1 + [CH]=C; 99.9
- C-C: C=CCC(C=C)C[CH]Oc1ccccc1 + [CH]=C; 98.7
- C-H: C=C[CH]C(C=C)CC(C=C)Oc1ccccc1 + [H]; 86.4
- C-H: C=CC[C](C=C)CC(C=C)Oc1ccccc1 + [H]; 84.1
- C-H: C=CCC(C=C)C[C](C=C)Oc1ccccc1 + [H]; 82.8
- C-C: C=C[CH]CC=C + [CH2]C(C=C)Oc1ccccc1; 77.2
- C-C: [CH2]C(C=C)CC=C + C=C[CH]Oc1ccccc1; 74.7
- C-C: [CH2]C=C + C=C[CH]CC(C=C)Oc1ccccc1; 60.5
- C-O: C=C[CH]CC(C=C)CC=C + [O]c1ccccc1; 54.2

CCc1cnc(F)s1:

- C-F: CCc1cn[c]s1 + [F]; 122.8
- C-H: CCc1[c]nc(F)s1 + [H]; 115.0
- C-C: [CH2]C + Fc1nc[c]s1; 109.0
- C-H: [CH2]Cc1cnc(F)s1 + [H]; 101.8
- C-H: C[CH]c1cnc(F)s1 + [H]; 85.3
- C-C: [CH3] + [CH2]c1cnc(F)s1; 76.2

S=CC1CO1:

- C-H: S=CC1[CH]O1 + [H]; 103.3
- C-H: S=[C]C1CO1 + [H]; 93.0
- C-C: [CH]=S + [CH]1CO1; 91.3
- C-H: S=C[C]1CO1 + [H]; 83.1

ClC1CCCC(Cl)C1:

- C-H: ClC1[CH]C(Cl)CCC1 + [H]; 99.7
- C-H: ClC1C[CH]CC(Cl)C1 + [H]; 99.3
- C-H: ClC1[CH]CCC(Cl)C1 + [H]; 98.3
- C-H: Cl[C]1CCCC(Cl)C1 + [H]; 96.6
- C-Cl: [Cl] + ClC1C[CH]CCC1; 85.2

C#Cc1cocc1S(C)(=O)=O:

- C-C: [C]#C + CS(=O)(=O)c1[c]coc1; 147.4
- C-H: [C]#Cc1cocc1S(C)(=O)=O + [H]; 130.8
- C-H: C#Cc1co[c]c1S(C)(=O)=O + [H]; 122.4
- C-H: C#Cc1[c]occ1S(C)(=O)=O + [H]; 121.3
- C-H: C#Cc1cocc1S([CH2])(=O)=O + [H]; 104.7
- C-S: C#Cc1[c]coc1 + C[S](=O)=O; 88.9
- C-S: C#Cc1cocc1[S](=O)=O + [CH3]; 74.1